# Calculated bond lengths and angles (gas phase, atoms numbered as in the SMILES, hydrogens last)

## NC(=O)C[C@H](O)CCc1ccccc1

| bond | length (Å) |
| --- | --- |
| N1-C2 | 1.354 |
| C2=O3 | 1.225 |
| C2-C4 | 1.512 |
| C4-C5 | 1.530 |
| C5-O6 | 1.413 |
| C5-C7 | 1.528 |
| C7-C8 | 1.536 |
| C8-C9 | 1.508 |
| C9:C10 | 1.395 |
| C10:C11 | 1.393 |
| C11:C12 | 1.391 |
| C12:C13 | 1.392 |
| C13:C14 | 1.389 |
| C14:C9 | 1.397 |

| angle | value (degrees) |
| --- | --- |
| N1-C2-O3 | 122.1 |
| N1-C2-C4 | 116.2 |
| O3-C2-C4 | 121.7 |
| C2-C4-C5 | 112.0 |
| C4-C5-O6 | 110.4 |
| C4-C5-C7 | 114.5 |
| O6-C5-C7 | 110.3 |
| C5-C7-C8 | 115.0 |
| C7-C8-C9 | 115.0 |
| C8-C9-C10 | 121.7 |
| C8-C9-C14 | 120.1 |
| C10-C9-C14 | 118.2 |
| C9-C10-C11 | 121.1 |
| C10-C11-C12 | 120.0 |

## CCCS(=O)(=O)NCC=O

| bond | length (Å) |
| --- | --- |
| C1-C2 | 1.523 |
| C2-C3 | 1.519 |
| C3-S4 | 1.769 |
| S4=O5 | 1.431 |
| S4=O6 | 1.428 |
| S4-N7 | 1.640 |
| N7-C8 | 1.446 |
| C8-C9 | 1.504 |
| C9=O10 | 1.205 |

| angle | value (degrees) |
| --- | --- |
| C1-C2-C3 | 111.0 |
| C2-C3-S4 | 113.6 |
| C3-S4-O5 | 107.0 |
| C3-S4-O6 | 108.6 |
| C3-S4-N7 | 103.4 |
| O5-S4-O6 | 121.2 |
| O5-S4-N7 | 109.1 |
| O6-S4-N7 | 106.2 |
| S4-N7-C8 | 119.8 |
| N7-C8-C9 | 109.9 |
| C8-C9-O10 | 123.2 |

## CS/C(C)=C\C(C)C

| bond | length (Å) |
| --- | --- |
| C1-S2 | 1.804 |
| S2-C3 | 1.769 |
| C3-C4 | 1.500 |
| C3=C5 | 1.340 |
| C5-C6 | 1.498 |
| C6-C7 | 1.528 |
| C6-C8 | 1.527 |

| angle | value (degrees) |
| --- | --- |
| C1-S2-C3 | 101.5 |
| S2-C3-C4 | 117.2 |
| S2-C3-C5 | 120.5 |
| C4-C3-C5 | 122.1 |
| C3-C5-C6 | 127.9 |
| C5-C6-C7 | 110.2 |
| C5-C6-C8 | 109.9 |
| C7-C6-C8 | 110.5 |

## CP(C)[C@H]1C[C@H]1/C=C/B(O)O

| bond | length (Å) |
| --- | --- |
| C1-P2 | 1.835 |
| P2-C3 | 1.836 |
| P2-C4 | 1.818 |
| C4-C5 | 1.503 |
| C5-C6 | 1.505 |
| C6-C7 | 1.471 |
| C7=C8 | 1.341 |
| C8-B9 | 1.554 |
| B9-O10 | 1.363 |
| B9-O11 | 1.369 |
| C6-C4 | 1.525 |

| angle | value (degrees) |
| --- | --- |
| C1-P2-C3 | 99.6 |
| C1-P2-C4 | 99.1 |
| C3-P2-C4 | 98.5 |
| P2-C4-C5 | 119.6 |
| P2-C4-C6 | 120.6 |
| C5-C4-C6 | 59.6 |
| C4-C5-C6 | 60.9 |
| C5-C6-C7 | 120.0 |
| C5-C6-C4 | 59.5 |
| C7-C6-C4 | 120.5 |
| C6-C7-C8 | 124.9 |
| C7-C8-B9 | 124.0 |
| C8-B9-O10 | 118.2 |
| C8-B9-O11 | 124.4 |